## Reaction enthalpies from bond strengths (calculated, gas phase, 298.15 K, bond dissociation enthalpies in kJ/mol, ±2 kJ/mol)

trimethylsilylcyclopropane (C[Si](C)(C)C1CC1) + chlorine (ClCl) -> hydrogen chloride (Cl) + C[Si](C)(C)C1(Cl)CC1: ΔH -126.4 kJ/mol
  broken: H-C in trimethylsilylcyclopropane (C[Si](C)(C)C1CC1) 427.2, Cl-Cl in chlorine (ClCl) 242.0
  formed: H-Cl in hydrogen chloride (Cl) 431.1, C-Cl in C[Si](C)(C)C1(Cl)CC1 364.5